## Computed bond lengths and angles of CN(/C=C/N)CP(C)C (isolated molecules, atoms numbered as in the SMILES, hydrogens last)

bond: length (Å)
- C1-N2: 1.447
- N2-C3: 1.406
- C3=C4: 1.339
- C4-N5: 1.414
- N2-C6: 1.457
- C6-P7: 1.852
- P7-C8: 1.837
- P7-C9: 1.835
- C1-H10: 1.087
- C1-H11: 1.089
- C1-H12: 1.100
- C3-H13: 1.085
- C4-H14: 1.080
- N5-H15: 1.009
- N5-H16: 1.010
- C6-H17: 1.092
- C6-H18: 1.101
- C8-H19: 1.092
- C8-H20: 1.089
- C8-H21: 1.089
- C9-H22: 1.089
- C9-H23: 1.092
- C9-H24: 1.089

angle: value (degrees)
- C1-N2-C3: 114.9
- C1-N2-C6: 112.5
- C3-N2-C6: 113.3
- N2-C3-C4: 126.6
- C3-C4-N5: 123.6
- N2-C6-P7: 111.6
- C6-P7-C8: 97.3
- C6-P7-C9: 98.1
- C8-P7-C9: 99.7